Computed deprotonation enthalpies (isolated molecules, 298.15 K, machine-learned potential, ±3 kJ/mol)

COC(=O)COCSc1cnn(B(O)O)n1:

ion formed: atom; deprotonation enthalpy (kJ/mol)
COC(=O)COCSc1cnn(B([O-])O)n1: O; 1438.6
COC(=O)[CH-]OCSc1cnn(B(O)O)n1: C; 1495.3

COC(=O)COc1ccnc(C(=O)O)c1C(=O)OCC(F)(F)F:

COC(=O)COc1ccnc(C(=O)[O-])c1C(=O)OCC(F)(F)F: O; 1394.4
COC(=O)[CH-]Oc1ccnc(C(=O)O)c1C(=O)OCC(F)(F)F: C; 1451.5

COC(=O)COc1nnnn1CC(=O)c1sncc1Br:

COC(=O)COc1nnnn1[CH-]C(=O)c1sncc1Br: C; 1364.0
COC(=O)[CH-]Oc1nnnn1CC(=O)c1sncc1Br: C; 1445.4

COC(=O)CP(C)C1(O)CCCC1:

COC(=O)[CH-]P(C)C1(O)CCCC1: C; 1461.7
COC(=O)CP(C)C1([O-])CCCC1: O; 1507.4

COC(=O)CP(C)c1nccs1:

COC(=O)[CH-]P(C)c1nccs1: C; 1463.8

COC(=O)CSc1cncc(Cl)c1:

COC(=O)[CH-]Sc1cncc(Cl)c1: C; 1437.1

COC(=O)C[Si](C)(C)c1c(F)ccc(C(F)F)c1SCS:

COC(=O)C[Si](C)(C)c1c(F)ccc(C(F)F)c1SC[S-]: S; 1402.4
COC(=O)[CH-][Si](C)(C)c1c(F)ccc(C(F)F)c1SCS: C; 1454.4

COC(=O)C[Si](C)(C)c1nnsc1Br:

COC(=O)[CH-][Si](C)(C)c1nnsc1Br: C; 1469.9